Bond dissociation enthalpies (calculated, gas phase, 298.15 K, ±0.5 kcal/mol)

[N-]=[N+]=NC1CC(Cl)CO1:

{"bond": "C-N", "radicals_formed": "[N]=[N+]=[N-] + ClC1C[CH]OC1", "bond_dissociation_enthalpy_kcal_per_mol": 72.1}
{"bond": "C-Cl", "radicals_formed": "[N-]=[N+]=NC1C[CH]CO1 + chlorine atom, [Cl]", "bond_dissociation_enthalpy_kcal_per_mol": 82.0}
{"bond": "C-H", "radicals_formed": "[N-]=[N+]=N[C]1CC(Cl)CO1 + hydrogen atom, [H]", "bond_dissociation_enthalpy_kcal_per_mol": 91.5}
{"bond": "C-H", "radicals_formed": "[N-]=[N+]=NC1CC(Cl)[CH]O1 + hydrogen atom, [H]", "bond_dissociation_enthalpy_kcal_per_mol": 92.8}
{"bond": "C-H", "radicals_formed": "[N-]=[N+]=NC1C[C](Cl)CO1 + hydrogen atom, [H]", "bond_dissociation_enthalpy_kcal_per_mol": 96.6}
{"bond": "C-H", "radicals_formed": "[N-]=[N+]=NC1[CH]C(Cl)CO1 + hydrogen atom, [H]", "bond_dissociation_enthalpy_kcal_per_mol": 99.3}

[N-]=[N+]=NC1CCCO1:

{"bond": "C-N", "radicals_formed": "[N]=[N+]=[N-] + [CH]1CCCO1", "bond_dissociation_enthalpy_kcal_per_mol": 73.0}
{"bond": "C-H", "radicals_formed": "[N-]=[N+]=N[C]1CCCO1 + hydrogen atom, [H]", "bond_dissociation_enthalpy_kcal_per_mol": 91.7}
{"bond": "C-H", "radicals_formed": "[N-]=[N+]=NC1CC[CH]O1 + hydrogen atom, [H]", "bond_dissociation_enthalpy_kcal_per_mol": 95.1}
{"bond": "C-H", "radicals_formed": "[N-]=[N+]=NC1C[CH]CO1 + hydrogen atom, [H]", "bond_dissociation_enthalpy_kcal_per_mol": 98.5}
{"bond": "C-H", "radicals_formed": "[N-]=[N+]=NC1[CH]CCO1 + hydrogen atom, [H]", "bond_dissociation_enthalpy_kcal_per_mol": 100.0}

c1ccc(C2CC(C3CC3)CO2)cc1:

{"bond": "C-H", "radicals_formed": "c1ccc([C]2CC(C3CC3)CO2)cc1 + hydrogen atom, [H]", "bond_dissociation_enthalpy_kcal_per_mol": 80.5}
{"bond": "C-H", "radicals_formed": "[CH]1OC(c2ccccc2)CC1C1CC1 + hydrogen atom, [H]", "bond_dissociation_enthalpy_kcal_per_mol": 93.7}
{"bond": "C-H", "radicals_formed": "c1ccc(C2C[C](C3CC3)CO2)cc1 + hydrogen atom, [H]", "bond_dissociation_enthalpy_kcal_per_mol": 95.7}
{"bond": "C-C", "radicals_formed": "[CH]1COC(c2ccccc2)C1 + [CH]1CC1", "bond_dissociation_enthalpy_kcal_per_mol": 97.0}
{"bond": "C-C", "radicals_formed": "phenyl radical, [c]1ccccc1 + [CH]1CC(C2CC2)CO1", "bond_dissociation_enthalpy_kcal_per_mol": 98.2}
{"bond": "C-H", "radicals_formed": "[CH]1C(c2ccccc2)OCC1C1CC1 + hydrogen atom, [H]", "bond_dissociation_enthalpy_kcal_per_mol": 99.0}
{"bond": "C-H", "radicals_formed": "c1ccc(C2CC([C]3CC3)CO2)cc1 + hydrogen atom, [H]", "bond_dissociation_enthalpy_kcal_per_mol": 106.5}
{"bond": "C-H", "radicals_formed": "[CH]1CC1C1COC(c2ccccc2)C1 + hydrogen atom, [H]", "bond_dissociation_enthalpy_kcal_per_mol": 108.9}
{"bond": "C-H", "radicals_formed": "[c]1ccccc1C1CC(C2CC2)CO1 + hydrogen atom, [H]", "bond_dissociation_enthalpy_kcal_per_mol": 112.2}
{"bond": "C-H", "radicals_formed": "[c]1cccc(C2CC(C3CC3)CO2)c1 + hydrogen atom, [H]", "bond_dissociation_enthalpy_kcal_per_mol": 112.3}
{"bond": "C-H", "radicals_formed": "[c]1ccc(C2CC(C3CC3)CO2)cc1 + hydrogen atom, [H]", "bond_dissociation_enthalpy_kcal_per_mol": 112.9}